Tautomers, computed (gas phase, 298.15 K, ±2 kJ/mol):

tautomer A	tautomer B	ΔH (A to B) (kJ/mol)	ΔG (A to B) (kJ/mol)	B at equilibrium (%)
COC(O)=C1CCC(S)CC1	COC(=O)C1CCC(S)CC1	-118.7	-117.5	>99
COC(O)=C1CCC([SiH3])CC1	COC(=O)C1CCC([SiH3])CC1	-116.2	-114.7	>99